Conformers of COP(=O)(C[C@@H](O)COC(C)=O)OC (computed, isolated molecules, atoms numbered as in the SMILES, hydrogens last, ±0.4 kJ/mol)

{"conformer": "1", "shape": "C1-O2-P3-O4 26°; O2-P3-C5-C6 82°; P3-C5-C6-O7 69°; C5-C6-O7-H21 -53°; C5-C6-C8-O9 57°; hydrogen bond O7-H···O4 1.98 Å", "delta_e_kj_per_mol": 0.00}
{"conformer": "2", "shape": "C1-O2-P3-O4 22°; O2-P3-C5-C6 83°; P3-C5-C6-O7 66°; C5-C6-O7-H21 -52°; C5-C6-C8-O9 171°; hydrogen bond O7-H···O4 1.97 Å", "delta_e_kj_per_mol": 5.33}
{"conformer": "3", "shape": "C1-O2-P3-O4 57°; O2-P3-C5-C6 -100°; P3-C5-C6-O7 -53°; C5-C6-O7-H21 52°; C5-C6-C8-O9 -67°; hydrogen bond O7-H···O4 1.99 Å", "delta_e_kj_per_mol": 7.22}
{"conformer": "4", "shape": "C1-O2-P3-O4 178°; O2-P3-C5-C6 72°; P3-C5-C6-O7 68°; C5-C6-O7-H21 -53°; C5-C6-C8-O9 166°; hydrogen bond O7-H···O4 2.03 Å", "delta_e_kj_per_mol": 7.50}
{"conformer": "5", "shape": "C1-O2-P3-O4 175°; O2-P3-C5-C6 -84°; P3-C5-C6-O7 -62°; C5-C6-O7-H21 49°; C5-C6-C8-O9 52°; hydrogen bond O7-H···O4 1.94 Å", "delta_e_kj_per_mol": 8.46}